## Conformers (computed, gas phase, atoms numbered as in the SMILES, hydrogens last, ±0.004 eV)

### CN(C)[C@@H]1CC[C@@H](CC#N)CC1

conformer: shape | ΔE (eV)
1: C1-N2-C4-C5 180°; C6-C7-C8-C9 62°; N2 on C4 equatorial; C8 on C7 equatorial | 0.000
2: C1-N2-C4-C5 73°; C6-C7-C8-C9 -175°; N2 on C4 equatorial; C8 on C7 equatorial | 0.001
3: C1-N2-C4-C5 180°; C6-C7-C8-C9 -177°; N2 on C4 equatorial; C8 on C7 equatorial | 0.002
4: C1-N2-C4-C5 -71°; C6-C7-C8-C9 -176°; N2 on C4 equatorial; C8 on C7 equatorial | 0.004
5: C1-N2-C4-C5 -59°; C6-C7-C8-C9 -176°; N2 on C4 axial; C8 on C7 axial | 0.058

### CN(C)[C@@H]1CC[C@@H](O)CC1

1: C1-N2-C4-C5 -60°; C6-C7-O8-H23 -58°; N2 on C4 axial; O8 on C7 axial | 0.000
2: C1-N2-C4-C5 -161°; C6-C7-O8-H23 179°; N2 on C4 equatorial; O8 on C7 equatorial | 0.011
3: C1-N2-C4-C5 -59°; C6-C7-O8-H23 63°; N2 on C4 equatorial; O8 on C7 equatorial | 0.018
4: C1-N2-C4-C5 53°; C6-C7-O8-H23 178°; N2 on C4 axial; O8 on C7 axial | 0.223
5: C1-N2-C4-C5 -59°; C6-C7-O8-H23 -58° | 0.241

### CN(C)[C@@H]1CC[C@@H](OC(F)(F)F)CC1

1: C1-N2-C4-C5 -57°; C6-C7-O8-C9 -105°; C7-O8-C9-F10 -63°; N2 on C4 equatorial; O8 on C7 equatorial | 0.000
2: C1-N2-C4-C5 54°; C6-C7-O8-C9 -135°; C7-O8-C9-F10 -177°; N2 on C4 equatorial; O8 on C7 equatorial | 0.003
3: C1-N2-C4-C5 54°; C6-C7-O8-C9 -68°; C7-O8-C9-F10 -162°; N2 on C4 equatorial; O8 on C7 equatorial | 0.038
4: C1-N2-C4-C5 -161°; C6-C7-O8-C9 42°; C7-O8-C9-F10 -74°; N2 on C4 equatorial; O8 on C7 equatorial | 0.127
5: C1-N2-C4-C5 75°; C6-C7-O8-C9 -140°; C7-O8-C9-F10 -58° | 0.234